## Calculated reaction enthalpies from bond strengths (gas phase, 298.15 K, bond dissociation enthalpies in kJ/mol, machine-learned potential, ±2 kJ/mol)

COCC=CC(=O)CO + hydrogen chloride, Cl -> O=C(Cl)CO + C=CCOC: ΔH 32 kJ/mol
  broken: C-C in COCC=CC(=O)CO 421, Cl-H in hydrogen chloride, Cl 431
  formed: C-Cl in O=C(Cl)CO 355, C-H in C=CCOC 465